Reaction energies, calculated (gas phase, 298.15 K, from a machine-learned potential, ±3 kJ/mol)

| reaction | heat of reaction (kJ/mol) |
| --- | --- |
| C#CCNC(=O)CCN + hydrogen, [H][H] → C=CCNC(=O)CCN | -175 |
| C#CCNC(=O)CCN + chlorine, ClCl → C#CC(Cl)NC(=O)CCN + hydrogen chloride, Cl | -120 |
| COc1cccc(C#N)c1OC + methane, C → hydrogen cyanide, C#N + COc1cccc(C)c1OC | 35 |
| COc1cccc(C#N)c1OC + nitric acid, O[N+](=O)[O-] → COc1ccc([N+](=O)[O-])c(C#N)c1OC + water, O | -102 |
| O=CN1CCC(Cc2ccccc2)CC1 + methane, C → CC1CCN(C=O)CC1 + toluene, Cc1ccccc1 | 6 |
| O=CN1CCC(Cc2ccccc2)CC1 + nitric acid, O[N+](=O)[O-] → O=CN1CCC(Cc2ccccc2[N+](=O)[O-])CC1 + water, O | -124 |